Bonds broken and formed, calculated (isolated molecules, 298.15 K, bond dissociation enthalpies in kJ/mol, ±2 kJ/mol)

COC1CCC(F)C1=O + N (ammonia) -> COC1CCC(N)C1=O + F (hydrogen fluoride)
Broken: C-F in COC1CCC(F)C1=O 418.3, N-H in N (ammonia) 448.6
Formed: C-N in COC1CCC(N)C1=O 322.7, F-H in F (hydrogen fluoride) 570.3
ΔH = 866.9 - 893.0 = -26.1 kJ/mol

COC1CCCC1=O + ClCl (chlorine) -> Cl (hydrogen chloride) + COC1CCC(Cl)C1=O
Broken: H-C in COC1CCCC1=O 380.2, Cl-Cl in ClCl (chlorine) 242.0
Formed: H-Cl in Cl (hydrogen chloride) 431.1, C-Cl in COC1CCC(Cl)C1=O 305.1
ΔH = 622.2 - 736.2 = -114.0 kJ/mol